Relaxed molecules, computed positions (bohr). Atoms in the order of the SMILES, hydrogens last

Positions:
C1 -1.742 2.335 6.889
C2 -1.076 0.059 5.483
C3 -0.535 -1.812 4.299
C4 0.117 -4.094 2.875
O5 -1.532 -4.565 0.815
C6 -1.305 -2.988 -1.206
C7 0.246 -1.022 -1.487
C8 0.299 0.535 -3.858
C9 2.896 0.399 -5.109
C10 -0.401 3.275 -3.286
H11 -1.616 3.994 5.680
H12 -0.472 2.600 8.482
H13 -3.664 2.207 7.612
H14 -0.053 -5.745 4.087
H15 2.064 -3.978 2.197
H16 -2.609 -3.547 -2.677
H17 1.504 -0.442 0.020
H18 -1.100 -0.240 -5.168
H19 4.346 1.104 -3.821
H20 3.378 -1.537 -5.608
H21 2.954 1.551 -6.817
H22 0.941 4.090 -1.949
H23 -2.280 3.400 -2.455
H24 -0.360 4.420 -5.000

SMILES: CC#CCO/C=C/C(C)C


Positions:
C1 1.010 1.478 2.834
N2 -0.796 0.233 1.157
C3 -3.369 0.604 2.062
C4 -0.524 1.199 -1.418
C5 1.815 0.165 -2.725
O6 3.258 1.507 -3.874
C7 2.270 -2.677 -2.608
O8 2.108 -3.716 -0.266
Br9 -0.333 -4.094 -4.991
H10 0.691 3.525 2.911
H11 2.927 1.136 2.172
H12 0.828 0.701 4.728
H13 -3.533 -0.142 3.970
H14 -3.895 2.609 2.090
H15 -4.680 -0.411 0.843
H16 -0.434 3.268 -1.487
H17 -2.147 0.571 -2.521
H18 4.047 -3.156 -3.505
H19 0.758 -2.798 0.626

SMILES: CN(C)CC(=O)[C@@H](O)Br


Positions:
C1 -1.676 -3.052 -5.751
C2 -1.822 -1.086 -4.188
C3 0.201 -0.426 -2.322
O4 1.043 2.046 -2.970
C5 3.263 2.818 -1.626
C6 5.553 1.252 -2.208
C7 6.183 0.523 -4.554
N8 4.860 1.123 -6.728
C9 -0.779 -0.544 0.359
C10 -2.215 1.415 1.354
C11 -3.181 1.295 3.801
C12 -2.713 -0.835 5.274
O13 -3.567 -1.154 7.677
C14 -4.967 0.857 8.740
C15 -1.275 -2.816 4.295
C16 -0.318 -2.657 1.866
H17 -3.186 -3.496 -7.051
H18 -0.036 -4.276 -5.750
H19 -3.467 0.135 -4.188
H20 1.766 -1.766 -2.521
H21 2.886 2.804 0.405
H22 3.534 4.777 -2.210
H23 6.783 0.721 -0.668
H24 7.892 -0.560 -4.859
H25 5.150 -0.021 -8.211
H26 3.028 1.574 -6.447
H27 -2.561 3.077 0.215
H28 -4.277 2.856 4.521
H29 -6.693 1.213 7.670
H30 -5.454 0.267 10.642
H31 -3.844 2.585 8.822
H32 -0.921 -4.445 5.474
H33 0.809 -4.197 1.126

SMILES: C=C[C@@H](OC/C=C\N)c1ccc(OC)cc1